# Heats of reaction (computed, isolated molecules, 298.15 K, machine-learned potential, ±0.04 eV)

reaction	type	reaction enthalpy (eV)
CC(=O)NC1CCOC(NNCCO)C1 + methane, C ⇌ CCNNC1CC(NC(C)=O)CCO1 + methanol, CO	exchange of groups with methane	0.430
CC(=O)NC1CCOC(NNCCO)C1 + chlorine, ClCl ⇌ CC(=O)NC1CC(NNCCO)OCC1Cl + hydrogen chloride, Cl	chlorination of a saturated carbon	-1.374
CC(=O)NC1CCOC(NNCCO)C1 + chlorine, ClCl ⇌ CC(=O)NC1(Cl)CCOC(NNCCO)C1 + hydrogen chloride, Cl	chlorination of a saturated carbon	-1.331
CC(=O)NC1CCOC(NNCCO)C1 + water, O ⇌ acetic acid, CC(=O)O + NC1CCOC(NNCCO)C1	hydrolysis of the C(=O)-N bond	0.230
CC(=O)NC1CCOC(NNCCO)C1 + methane, C ⇌ ethanol, CCO + CNNC1CC(NC(C)=O)CCO1	exchange of groups with methane	0.365
CC(=O)NC1CCOC(NNCCO)C1 ⇌ CC(=O)NC1CCOC(NNCC=O)C1 + hydrogen, [H][H]	loss of hydrogen from the alcohol	0.899
CC(=O)NC1CCOC(NNCCO)C1 ⇌ C=CNNC1CC(NC(C)=O)CCO1 + water, O	loss of water	0.233